**Computed reaction enthalpies from bond strengths (isolated molecules, 298.15 K, bond dissociation enthalpies in kcal/mol, from a machine-learned potential, ±0.6 kcal/mol)**

COc1cccc(C(=O)NCF)c1 + OO (hydrogen peroxide) → O=C(O)NCF + COc1cccc(O)c1: ΔH -69.8 kcal/mol
  broken: C-C in COc1cccc(C(=O)NCF)c1 102.0, O-O in OO (hydrogen peroxide) 50.1
  formed: C-O in O=C(O)NCF 110.4, C-O in COc1cccc(O)c1 111.5

COc1cccc(C(=O)NCN)c1 + CCl (chloromethane) → COC (dimethyl ether) + NCNC(=O)c1cccc(Cl)c1: ΔH 6.1 kcal/mol
  broken: O-C in COc1cccc(C(=O)NCN)c1 102.7, C-Cl in CCl (chloromethane) 83.6
  formed: O-C in COC (dimethyl ether) 83.5, C-Cl in NCNC(=O)c1cccc(Cl)c1 96.7

COc1cccc(C(=O)NCOC(C)=O)c1 + CCl (chloromethane) → C (methane) + COc1ccc(Cl)c(C(=O)NCOC(C)=O)c1: ΔH -1.8 kcal/mol
  broken: H-C in COc1cccc(C(=O)NCOC(C)=O)c1 112.1, C-Cl in CCl (chloromethane) 83.6
  formed: H-C in C (methane) 104.7, C-Cl in COc1ccc(Cl)c(C(=O)NCOC(C)=O)c1 92.8

CS(=O)(=O)CNC(=O)c1cccc(CN)c1 + Cl (hydrogen chloride) → CS(=O)(=O)CNC(=O)c1cccc(Cl)c1 + CN (methylamine): ΔH 10.1 kcal/mol
  broken: C-C in CS(=O)(=O)CNC(=O)c1cccc(CN)c1 96.3, Cl-H in Cl (hydrogen chloride) 103.0
  formed: C-Cl in CS(=O)(=O)CNC(=O)c1cccc(Cl)c1 96.5, C-H in CN (methylamine) 92.7

CS(=O)(=O)CNC(=O)c1cccc(F)c1 + C (methane) → CNC(=O)c1cccc(F)c1 + CS(C)(=O)=O (dimethyl sulfone): ΔH 4.8 kcal/mol
  broken: N-C in CS(=O)(=O)CNC(=O)c1cccc(F)c1 98.2, C-H in C (methane) 104.7
  formed: N-C in CNC(=O)c1cccc(F)c1 93.5, C-H in CS(C)(=O)=O (dimethyl sulfone) 104.6